**Computed acidities of COC(=O)COCC#N (gas phase, 298.15 K, ±0.5 kcal/mol)**

ion formed: atom; deprotonation enthalpy (kcal/mol)
COC(=O)[CH-]OCC#N: C; 360.7
COC(=O)CO[CH-]C#N: C; 368.8